**Bonds broken and formed, computed (gas phase, 298.15 K, bond dissociation enthalpies in kJ/mol, ±2 kJ/mol)**

Nc1ccc(C2C(=O)NC2Cl)cc1 + C (methane) -> Cc1ccc(N)cc1 + O=C1CC(Cl)N1: ΔH 22.2 kJ/mol
  broken: C-C in Nc1ccc(C2C(=O)NC2Cl)cc1 441.7, C-H in C (methane) 438.0
  formed: C-C in Cc1ccc(N)cc1 433.1, C-H in O=C1CC(Cl)N1 424.4

CP(C)CC=Cc1ccco1 + O (water) -> CP(C)CC(O)=Cc1ccco1 + [H][H] (hydrogen): ΔH 46.8 kJ/mol
  broken: C-H in CP(C)CC=Cc1ccco1 453.3, O-H in O (water) 496.4
  formed: C-O in CP(C)CC(O)=Cc1ccco1 467.5, H-H in [H][H] (hydrogen) 435.4